## Conformers (calculated, isolated molecules, atoms numbered as in the SMILES, hydrogens last, machine-learned potential, ±0.4 kJ/mol)

### C[C@@H](CN(C)C)[C@@H]1CCC[C@@H]2C[C@H]3CCC[C@H]3[C@@H]21

conformer: shape | relative energy (kJ/mol)
1: C1-C2-C3-N4 -50°; C2-C3-N4-C5 172°; C1-C2-C7-C8 -165°; C2 on C7 equatorial; C12 on C11 equatorial; C17 on C18 axial | 0.0
2: C1-C2-C3-N4 -57°; C2-C3-N4-C5 -70°; C1-C2-C7-C8 -80°; C2 on C7 equatorial; C12 on C11 equatorial; C17 on C18 axial | 1.5
3: C1-C2-C3-N4 -152°; C2-C3-N4-C5 76°; C1-C2-C7-C8 -165°; C2 on C7 equatorial; C12 on C11 equatorial; C17 on C18 axial | 3.6
4: C1-C2-C3-N4 -180°; C2-C3-N4-C5 -169°; C1-C2-C7-C8 53°; C2 on C7 equatorial; C12 on C11 equatorial; C17 on C18 axial | 6.1
5: C1-C2-C3-N4 -58°; C2-C3-N4-C5 -73°; C1-C2-C7-C8 -86°; C2 on C7 equatorial; C12 on C11 equatorial; C17 on C18 axial | 7.7

### C[C@@H](CN(C)C)[C@H]1CCC[C@@H]2C[C@@H]3CCC[C@H]3[C@@H]21

1: C1-C2-C3-N4 -53°; C2-C3-N4-C5 -66°; C1-C2-C7-C8 -47° | 0.0
2: C1-C2-C3-N4 -128°; C2-C3-N4-C5 173°; C1-C2-C7-C8 -48° | 7.8
3: C1-C2-C3-N4 -52°; C2-C3-N4-C5 -65°; C1-C2-C7-C8 -48° | 8.1
4: C1-C2-C3-N4 -177°; C2-C3-N4-C5 -166°; C1-C2-C7-C8 146° | 9.9
5: C1-C2-C3-N4 -57°; C2-C3-N4-C5 -131°; C1-C2-C7-C8 -48° | 11.4

### Oc1cncc(C(F)F)c1S

1: H12-O1-C2-C3 174°; C5-C6-C7-F8 -110°; C6-C10-S11-H16 -63° | 0.0
2: H12-O1-C2-C3 0°; C5-C6-C7-F8 6°; C6-C10-S11-H16 164° | 3.2
3: H12-O1-C2-C3 -168°; C5-C6-C7-F8 120°; C6-C10-S11-H16 40° | 3.8
4: H12-O1-C2-C3 0°; C5-C6-C7-F8 122°; C6-C10-S11-H16 0° | 6.6